Computed positions (Å), a relaxed molecule. Atoms in no particular order

20
C5H10N2O3
H -0.27 -1.96 -0.88
C -1.47 -0.84 0.46
C 0.04 0.06 -1.42
H 0.17 -0.32 1.91
H -2.30 -0.69 -0.25
H -2.16 0.21 2.08
C -0.18 -1.02 -0.35
H -0.88 0.21 -1.98
O -0.38 2.23 -0.48
C 1.10 -1.15 0.48
H -1.67 -1.77 0.99
O 2.12 -1.54 -0.04
H 0.82 -0.29 -2.10
H 2.09 2.41 -0.22
O 1.06 -0.76 1.75
C 0.45 1.40 -0.84
N -1.37 0.23 1.46
H 2.42 0.84 -0.85
H -1.35 1.14 1.00
N 1.78 1.61 -0.73

Bonds of each atom but hydrogen, with their lengths:
C2: H5 1.10, C7 1.53, H11 1.09, N17 1.47
C3: C7 1.54, H8 1.09, H13 1.09, C16 1.52
C7: H1 1.08, C2 1.53, C3 1.54, C10 1.53
O9: C16 1.23
C10: C7 1.53, O12 1.21, O15 1.33
O12: C10 1.21
O15: H4 1.01, C10 1.33
C16: C3 1.52, O9 1.23, N20 1.35
N17: C2 1.47, H6 1.00, H19 1.02
N20: H14 1.00, C16 1.35, H18 1.01

Double bonds: O9=C16, C10=O12

C7 [C@@H]: H1, C3, C10 clockwise seen from C2

SMILES: NC[C@@H](CC(N)=O)C(=O)O

Atoms in the order of the SMILES: N17, C2, C7, C3, C16, N20, O9, C10, O12, O15